## Conformers, computed (gas phase, atoms numbered as in the SMILES, hydrogens last, machine-learned potential, ±0.1 kcal/mol)

### NC(=O)[SiH2]CCO

conformer	shape	ΔE (kcal/mol)
1	H8-N1-C2-O3 -179°; N1-C2-Si4-C5 -138°; C2-Si4-C5-C6 -58°; Si4-C5-C6-O7 76°; C5-C6-O7-H16 -65°; hydrogen bond O7-H···O3 1.86 Å	0.00
2	H8-N1-C2-O3 7°; N1-C2-Si4-C5 -21°; C2-Si4-C5-C6 82°; Si4-C5-C6-O7 -58°; C5-C6-O7-H16 175°; hydrogen bond N1-H···O7 2.03 Å	0.98
3	H8-N1-C2-O3 171°; N1-C2-Si4-C5 140°; C2-Si4-C5-C6 -41°; Si4-C5-C6-O7 -47°; C5-C6-O7-H16 173°	1.97
4	H8-N1-C2-O3 -4°; N1-C2-Si4-C5 22°; C2-Si4-C5-C6 -62°; Si4-C5-C6-O7 72°; C5-C6-O7-H16 74°; hydrogen bond N1-H···O7 1.97 Å	2.00

### NCC[SiH2]C=O

conformer	shape	ΔE (kcal/mol)
1	H7-N1-C2-C3 -68°; N1-C2-C3-Si4 -45°; C2-C3-Si4-C5 76°; C3-Si4-C5-O6 45°	0.00
2	H7-N1-C2-C3 179°; N1-C2-C3-Si4 -178°; C2-C3-Si4-C5 -67°; C3-Si4-C5-O6 -6°	2.56
3	H7-N1-C2-C3 -61°; N1-C2-C3-Si4 179°; C2-C3-Si4-C5 -67°; C3-Si4-C5-O6 -5°	2.66
4	H7-N1-C2-C3 -58°; N1-C2-C3-Si4 -180°; C2-C3-Si4-C5 -180°; C3-Si4-C5-O6 1°	3.14

### NCC[SiH2]CC(=O)O

conformer	shape	ΔE (kcal/mol)
1	H9-N1-C2-C3 180°; N1-C2-C3-Si4 -176°; C2-C3-Si4-C5 -58°; C3-Si4-C5-C6 -51°; Si4-C5-C6-O7 86°	0.00
2	H9-N1-C2-C3 56°; N1-C2-C3-Si4 -177°; C2-C3-Si4-C5 -55°; C3-Si4-C5-C6 -54°; Si4-C5-C6-O7 83°	0.10
3	H9-N1-C2-C3 179°; N1-C2-C3-Si4 -179°; C2-C3-Si4-C5 59°; C3-Si4-C5-C6 55°; Si4-C5-C6-O7 88°	0.61
4	H9-N1-C2-C3 57°; N1-C2-C3-Si4 179°; C2-C3-Si4-C5 174°; C3-Si4-C5-C6 -62°; Si4-C5-C6-O7 82°	0.71
5	H9-N1-C2-C3 -67°; N1-C2-C3-Si4 -180°; C2-C3-Si4-C5 62°; C3-Si4-C5-C6 -81°; Si4-C5-C6-O7 87°	0.83

### NCC[SiH2]c1ccc(C(F)(F)F)cc1

conformer	shape	ΔE (kcal/mol)
1	H15-N1-C2-C3 -64°; N1-C2-C3-Si4 -52°; C2-C3-Si4-C5 -45°; C3-Si4-C5-C6 85°; C7-C8-C9-F10 153°	0.00
2	H15-N1-C2-C3 64°; N1-C2-C3-Si4 176°; C2-C3-Si4-C5 -58°; C3-Si4-C5-C6 117°; C7-C8-C9-F10 88°	1.64
3	H15-N1-C2-C3 179°; N1-C2-C3-Si4 177°; C2-C3-Si4-C5 180°; C3-Si4-C5-C6 -101°; C7-C8-C9-F10 151°	2.05
4	H15-N1-C2-C3 -67°; N1-C2-C3-Si4 75°; C2-C3-Si4-C5 -56°; C3-Si4-C5-C6 -62°; C7-C8-C9-F10 -151°	2.05
5	H15-N1-C2-C3 -62°; N1-C2-C3-Si4 -177°; C2-C3-Si4-C5 -179°; C3-Si4-C5-C6 104°; C7-C8-C9-F10 32°	2.06